**Computed geometry of C[C@H](c1cnccn1)[C@@]12CCCC[C@H]1C[C@@H](C(=O)O)C2, C16H22N2O2 (gas phase, Å, at the energy minimum)**

42
C[C@H](c1cnccn1)[C@@]12CCCC[C@H]1C[C@@H](C(=O)O)C2 C16H22N2O2
H -0.6246 1.4143 2.3353
C -0.2552 0.2789 -1.6187
C -0.2887 2.4873 -0.4703
H 0.6861 -4.8630 1.0596
H 1.5258 1.4775 1.4090
H -2.8267 0.5510 3.0892
N 0.6322 -2.8047 0.9226
H 0.2617 -0.5475 1.7363
H 2.3773 -5.1262 -0.7631
H -0.7959 3.4410 -0.6058
C -2.6043 0.5632 2.0212
C -0.6006 0.0736 -0.1301
C 1.1284 -1.7383 0.2849
H -3.5160 0.8948 1.5152
H 0.6391 2.6862 0.0591
O 2.2826 1.3793 -2.4740
H -1.8631 2.5932 1.9421
H 2.6165 0.1045 1.3835
H -0.7308 2.1856 -2.5611
H -1.5294 -1.3067 2.2133
C -1.5049 1.5875 1.7121
H -3.1612 -1.4782 1.6321
C 1.3450 2.1290 -2.3614
H 2.1977 0.9057 -0.1226
H 2.3380 3.5780 -2.9936
C -0.0205 1.7915 -1.8336
C -1.7541 -0.9147 0.1056
C 2.0925 -1.9005 -0.7190
O 1.4322 3.4349 -2.6914
H -1.1024 -0.0422 -2.2256
H 2.5166 -1.0420 -1.2242
C 0.6289 -0.3805 0.7248
C -1.1633 1.4622 0.2397
H -2.5649 -0.6418 -0.5769
H -1.4642 -1.9374 -0.1364
H -2.1250 1.5059 -0.2922
N 2.5414 -3.0945 -1.1032
H 0.6059 -0.2956 -1.9494
C 1.0845 -4.0005 0.5414
C 2.0260 -4.1473 -0.4661
C -2.2680 -0.8563 1.5494
C 1.8055 0.5926 0.8422

Rotational constants (GHz): 0.440, 0.321, 0.210